## Proton affinities of CC(C)(C)c1ccc(-c2ccccc2)nc1 (computed, isolated molecules, 298.15 K, ±0.6 kcal/mol)

ion formed	atom	proton affinity (kcal/mol)
CC(C)(C)c1ccc(-c2ccccc2)[nH+]c1	N	233.8